Computed bonds broken and formed (gas phase, 298.15 K, bond dissociation enthalpies in kJ/mol, ±2 kJ/mol):

NCOC(=O)C(O)S + methane, C -> CSC(O)C(=O)OCN + hydrogen, [H][H]; broken S-H in NCOC(=O)C(O)S 365, C-H in methane, C 438; formed S-C in CSC(O)C(=O)OCN 315, H-H in hydrogen, [H][H] 435; ΔH 803 - 750 = 53 kJ/mol